## Calculated bonds broken and formed (gas phase, 298.15 K, bond dissociation enthalpies in kcal/mol, from a machine-learned potential, ±0.6 kcal/mol)

CC(=O)OCOC(=O)c1cccc(C)c1 + OO → CC(=O)OCOO + Cc1cccc(C(=O)O)c1
Broken: O-C in CC(=O)OCOC(=O)c1cccc(C)c1 96.9, O-O in OO 50.1
Formed: O-O in CC(=O)OCOO 43.9, C-O in Cc1cccc(C(=O)O)c1 109.4
ΔH = 147.0 - 153.3 = -6.3 kcal/mol